Reaction enthalpies from bond strengths (calculated, isolated molecules, 298.15 K, bond dissociation enthalpies in kJ/mol, from a machine-learned potential, ±3 kJ/mol)

C=Cc1cccc(S(=O)(=O)NCC(C)=O)c1 + CCl (chloromethane) → C (methane) + C=Cc1ccc(Cl)c(S(=O)(=O)NCC(C)=O)c1: ΔH -0.5 kJ/mol
  broken: H-C in C=Cc1cccc(S(=O)(=O)NCC(C)=O)c1 481.9, C-Cl in CCl (chloromethane) 349.7
  formed: H-C in C (methane) 438.0, C-Cl in C=Cc1ccc(Cl)c(S(=O)(=O)NCC(C)=O)c1 394.1